Calculated proton affinities (isolated molecules, 298.15 K, from a machine-learned potential, ±0.5 kcal/mol)

CN(C)C(CCl)C1(Cl)SCCCC1[N+](=O)[O-]:

{"ion_formed": "C[NH+](C)C(CCl)C1(Cl)SCCCC1[N+](=O)[O-]", "atom": "N", "proton_affinity_kcal_per_mol": 224.4}
{"ion_formed": "CN(C)C(CCl)C1(Cl)[SH+]CCCC1[N+](=O)[O-]", "atom": "S", "proton_affinity_kcal_per_mol": 201.9}

O=S(=O)(O)Cc1ccncc1:

{"ion_formed": "O=S(=O)(O)Cc1cc[nH+]cc1", "atom": "N", "proton_affinity_kcal_per_mol": 220.6}
{"ion_formed": "O=S(O)(=[OH+])Cc1ccncc1", "atom": "O", "proton_affinity_kcal_per_mol": 182.4}
{"ion_formed": "O=S(=O)([OH2+])Cc1ccncc1", "atom": "O", "proton_affinity_kcal_per_mol": 167.9}

C=Cc1nc(CC)c[nH]1:

{"ion_formed": "C=Cc1[nH]cc(CC)[nH+]1", "atom": "N", "proton_affinity_kcal_per_mol": 233.0}

NC(=O)c1ccncn1:

{"ion_formed": "NC(=O)c1ccnc[nH+]1", "atom": "N", "proton_affinity_kcal_per_mol": 210.4}
{"ion_formed": "NC(=O)c1cc[nH+]cn1", "atom": "N", "proton_affinity_kcal_per_mol": 209.7}
{"ion_formed": "NC(=[OH+])c1ccncn1", "atom": "O", "proton_affinity_kcal_per_mol": 205.7}

CCc1ccc(C(=O)O)o1:

{"ion_formed": "CCc1ccc(C(O)=[OH+])o1", "atom": "O", "proton_affinity_kcal_per_mol": 204.5}

O=[N+]([O-])c1cnc(CO)cn1:

{"ion_formed": "O=[N+]([O-])c1c[nH+]c(CO)cn1", "atom": "N", "proton_affinity_kcal_per_mol": 205.2}
{"ion_formed": "O=[N+]([O-])c1cnc(CO)c[nH+]1", "atom": "N", "proton_affinity_kcal_per_mol": 202.2}

CCCC(C)OC:

{"ion_formed": "CCCC(C)[OH+]C", "atom": "O", "proton_affinity_kcal_per_mol": 199.4}

O=C(O)[SiH2]OCCl:

{"ion_formed": "OC(=[OH+])[SiH2]OCCl", "atom": "O", "proton_affinity_kcal_per_mol": 195.9}
{"ion_formed": "O=C(O)[SiH2][OH+]CCl", "atom": "O", "proton_affinity_kcal_per_mol": 181.4}